Electron affinities of radicals, calculated (gas phase, 298.15 K, from a machine-learned potential, ±0.4 kcal/mol)

radical: anion; electron affinity (kcal/mol)
- C[CH]C#N: C[CH-]C#N; 28.8
- C[CH]C(=O)O: C[CH-]C(=O)O; 35.9
- C[CH]C(C)=O: C[CH-]C(C)=O; 36.2
- [CH2]C(=O)CC: [CH2-]C(=O)CC; 41.1
- CC(C)C[CH]C=O: CC(C)C[CH-]C=O; 41.2
- CC(C)CCC[O]: CC(C)CCC[O-]; 43.0
- CCB([O])O: CCB([O-])O; 68.4
- CCC([O])=O: CCC(=O)[O-]; 76.1